# Bond lengths and angles (computed, gas phase, atoms numbered as in the SMILES, hydrogens last)

## CO[C@]1(/C=N/O)C[C@H]2CCCCC[C@H]2N1

bond,length (Å)
C1-O2,1.416
O2-C3,1.428
C3-C4,1.505
C4=N5,1.270
N5-O6,1.401
C3-C7,1.525
C7-C8,1.526
C8-C9,1.523
C9-C10,1.530
C10-C11,1.527
C11-C12,1.525
C12-C13,1.528
C13-C14,1.527
C14-N15,1.472
N15-C3,1.439
C14-C8,1.543

angle,value (degrees)
C1-O2-C3,113.8
O2-C3-C4,107.9
O2-C3-C7,105.3
O2-C3-N15,112.4
C4-C3-C7,112.9
C4-C3-N15,112.7
C7-C3-N15,105.3
C3-C4-N5,120.6
C4-N5-O6,111.1
C3-C7-C8,102.7
C7-C8-C9,112.8
C7-C8-C14,102.9
C9-C8-C14,116.9
C8-C9-C10,115.3

## CO[C@]1(/C=N/O)C[C@@H]2CCCCC[C@H]2N1

bond,length (Å)
C1-O2,1.417
O2-C3,1.420
C3-C4,1.508
C4=N5,1.270
N5-O6,1.401
C3-C7,1.542
C7-C8,1.523
C8-C9,1.518
C9-C10,1.528
C10-C11,1.532
C11-C12,1.532
C12-C13,1.534
C13-C14,1.518
C14-N15,1.470
N15-C3,1.450
C14-C8,1.533

angle,value (degrees)
C1-O2-C3,113.7
O2-C3-C4,108.3
O2-C3-C7,106.0
O2-C3-N15,112.5
C4-C3-C7,111.1
C4-C3-N15,112.2
C7-C3-N15,106.5
C3-C4-N5,120.9
C4-N5-O6,111.1
C3-C7-C8,104.0
C7-C8-C9,114.5
C7-C8-C14,101.3
C9-C8-C14,116.6
C8-C9-C10,114.2

## CO[C@]1(/C=N/O)C[C@@H]2CCCCC[C@@H]2N1

bond,length (Å)
C1-O2,1.415
O2-C3,1.430
C3-C4,1.507
C4=N5,1.270
N5-O6,1.401
C3-C7,1.528
C7-C8,1.531
C8-C9,1.530
C9-C10,1.528
C10-C11,1.525
C11-C12,1.528
C12-C13,1.529
C13-C14,1.523
C14-N15,1.473
N15-C3,1.439
C14-C8,1.537

angle,value (degrees)
C1-O2-C3,113.8
O2-C3-C4,107.4
O2-C3-C7,105.6
O2-C3-N15,112.5
C4-C3-C7,112.7
C4-C3-N15,113.2
C7-C3-N15,105.2
C3-C4-N5,120.6
C4-N5-O6,111.1
C3-C7-C8,103.9
C7-C8-C9,114.0
C7-C8-C14,101.2
C9-C8-C14,115.2
C8-C9-C10,112.8

## O=S(=O)(Nc1ncnc2sccc12)c1cc[nH]c1

bond,length (Å)
O1=S2,1.424
S2=O3,1.424
S2-N4,1.674
N4-C5,1.401
C5:N6,1.327
N6:C7,1.341
C7:N8,1.324
N8:C9,1.335
C9:S10,1.727
S10:C11,1.729
C11:C12,1.357
C12:C13,1.435
S2-C14,1.723
C14:C15,1.424
C15:C16,1.368
C16:N17,1.374
N17:C18,1.357
C13:C5,1.406
C18:C14,1.377
C13:C9,1.408

angle,value (degrees)
O1-S2-O3,121.4
O1-S2-N4,108.5
O1-S2-C14,107.6
O3-S2-N4,103.1
O3-S2-C14,110.2
N4-S2-C14,104.6
S2-N4-C5,123.3
N4-C5-N6,114.3
N4-C5-C13,124.4
N6-C5-C13,121.3
C5-N6-C7,118.0
N6-C7-N8,127.3
C7-N8-C9,113.6
N8-C9-S10,122.7